**Conformers (computed, gas phase, atoms numbered as in the SMILES, hydrogens last, ±0.4 kJ/mol)**

CN(C)C(=O)/C=C\[C@H](O)C(=O)O:

conformer: shape | energy above the lowest (kJ/mol)
- 1: C1-N2-C4-O5 -4°; N2-C4-C6-C7 148°; C6-C7-C8-O9 -146°; C7-C8-O9-H22 -117°; C7-C8-C10-O11 113°; hydrogen bond O9-H···O11 1.97 Å; hydrogen bond O12-H···O5 1.64 Å | 0.00
- 2: C1-N2-C4-O5 5°; N2-C4-C6-C7 -154°; C6-C7-C8-O9 -70°; C7-C8-O9-H22 67°; C7-C8-C10-O11 -43°; hydrogen bond O9-H···O5 1.79 Å; hydrogen bond O12-H···O9 1.88 Å | 16.43
- 3: C1-N2-C4-O5 -168°; N2-C4-C6-C7 -152°; C6-C7-C8-O9 -71°; C7-C8-O9-H22 67°; C7-C8-C10-O11 -44°; hydrogen bond O9-H···O5 1.79 Å; hydrogen bond O12-H···O9 1.88 Å | 16.46
- 4: C1-N2-C4-O5 3°; N2-C4-C6-C7 133°; C6-C7-C8-O9 76°; C7-C8-O9-H22 -53°; C7-C8-C10-O11 -32°; hydrogen bond O9-H···O5 1.84 Å; hydrogen bond O12-H···O9 1.96 Å | 16.86

CN(C)C(=O)/C=C\[C@H](O)C(N)=O:

- 1: C1-N2-C4-O5 -2°; N2-C4-C6-C7 142°; C6-C7-C8-O9 -139°; C7-C8-O9-H22 -116°; C7-C8-C10-N11 -67°; hydrogen bond O9-H···O12 1.93 Å; hydrogen bond N11-H···O5 1.88 Å | 0.00
- 2: C1-N2-C4-O5 -4°; N2-C4-C6-C7 145°; C6-C7-C8-O9 -141°; C7-C8-O9-H22 -115°; C7-C8-C10-N11 -68°; hydrogen bond O9-H···O12 1.93 Å; hydrogen bond N11-H···O5 1.87 Å | 0.04
- 3: C1-N2-C4-O5 4°; N2-C4-C6-C7 -152°; C6-C7-C8-O9 -71°; C7-C8-O9-H22 66°; C7-C8-C10-N11 139°; hydrogen bond O9-H···O5 1.82 Å | 11.71
- 4: C1-N2-C4-O5 2°; N2-C4-C6-C7 -152°; C6-C7-C8-O9 -71°; C7-C8-O9-H22 66°; C7-C8-C10-N11 140°; hydrogen bond O9-H···O5 1.81 Å | 11.79

CN(C)C(=O)/C=C/[C@H](O)C1CCC1:

- 1: C1-N2-C4-O5 5°; N2-C4-C6-C7 -170°; C6-C7-C8-O9 2°; C7-C8-O9-H23 -177°; C7-C8-C10-C11 -171° | 0.00
- 2: C1-N2-C4-O5 -163°; N2-C4-C6-C7 -166°; C6-C7-C8-O9 12°; C7-C8-O9-H23 64°; C7-C8-C10-C11 176° | 0.04
- 3: C1-N2-C4-O5 3°; N2-C4-C6-C7 -166°; C6-C7-C8-O9 9°; C7-C8-O9-H23 64°; C7-C8-C10-C11 -63° | 1.24
- 4: C1-N2-C4-O5 172°; N2-C4-C6-C7 165°; C6-C7-C8-O9 -5°; C7-C8-O9-H23 -68°; C7-C8-C10-C11 -172° | 2.06
- 5: C1-N2-C4-O5 -4°; N2-C4-C6-C7 163°; C6-C7-C8-O9 -129°; C7-C8-O9-H23 54°; C7-C8-C10-C11 -173° | 2.90

CN(C)C(=O)/C=C\[C@H](O)C1CCC1:

- 1: C1-N2-C4-O5 1°; N2-C4-C6-C7 -149°; C6-C7-C8-O9 -78°; C7-C8-O9-H23 66°; C7-C8-C10-C11 174°; hydrogen bond O9-H···O5 1.93 Å | 0.00
- 2: C1-N2-C4-O5 -173°; N2-C4-C6-C7 -148°; C6-C7-C8-O9 -78°; C7-C8-O9-H23 66°; C7-C8-C10-C11 174°; hydrogen bond O9-H···O5 1.93 Å | 0.01
- 3: C1-N2-C4-O5 -175°; N2-C4-C6-C7 -150°; C6-C7-C8-O9 -78°; C7-C8-O9-H23 67°; C7-C8-C10-C11 -70°; hydrogen bond O9-H···O5 1.94 Å | 2.10
- 4: C1-N2-C4-O5 -168°; N2-C4-C6-C7 -142°; C6-C7-C8-O9 12°; C7-C8-O9-H23 -50°; C7-C8-C10-C11 177°; hydrogen bond O9-H···O5 1.81 Å | 5.95

CN(C)C(=O)/C=C/[C@H](O)CCO:

- 1: C1-N2-C4-O5 162°; N2-C4-C6-C7 161°; C6-C7-C8-O9 0°; C7-C8-O9-H22 -84°; C7-C8-C10-C11 56°; hydrogen bond O9-H···O12 1.95 Å | 0.00
- 2: C1-N2-C4-O5 -170°; N2-C4-C6-C7 -165°; C6-C7-C8-O9 12°; C7-C8-O9-H22 63°; C7-C8-C10-C11 -176°; hydrogen bond O12-H···O9 2.00 Å | 3.57
- 3: C1-N2-C4-O5 -176°; N2-C4-C6-C7 -168°; C6-C7-C8-O9 -120°; C7-C8-O9-H22 53°; C7-C8-C10-C11 179°; hydrogen bond O12-H···O9 2.00 Å | 6.64
- 4: C1-N2-C4-O5 169°; N2-C4-C6-C7 165°; C6-C7-C8-O9 -125°; C7-C8-O9-H22 49°; C7-C8-C10-C11 169° | 10.21
- 5: C1-N2-C4-O5 175°; N2-C4-C6-C7 164°; C6-C7-C8-O9 -133°; C7-C8-O9-H22 55°; C7-C8-C10-C11 -64° | 11.16

CN(C)C(=O)/C=C/[C@H](O)CF:

- 1: C1-N2-C4-O5 6°; N2-C4-C6-C7 -174°; C6-C7-C8-O9 3°; C7-C8-O9-H21 -174°; C7-C8-C10-F11 -178° | 0.00
- 2: C1-N2-C4-O5 6°; N2-C4-C6-C7 180°; C6-C7-C8-O9 -4°; C7-C8-O9-H21 -73°; C7-C8-C10-F11 68° | 5.67
- 3: C1-N2-C4-O5 0°; N2-C4-C6-C7 -162°; C6-C7-C8-O9 -132°; C7-C8-O9-H21 -169°; C7-C8-C10-F11 176° | 6.76
- 4: C1-N2-C4-O5 162°; N2-C4-C6-C7 158°; C6-C7-C8-O9 -131°; C7-C8-O9-H21 47°; C7-C8-C10-F11 -67° | 10.27
- 5: C1-N2-C4-O5 6°; N2-C4-C6-C7 -175°; C6-C7-C8-O9 126°; C7-C8-O9-H21 -63°; C7-C8-C10-F11 64° | 11.36